**Proton affinities of CC(=O)c1cncc(CN)c1 (calculated, isolated molecules, 298.15 K, ±0.5 kcal/mol)**

{"ion_formed": "CC(=O)c1c[nH+]cc(CN)c1", "atom": "N", "proton_affinity_kcal_per_mol": 225.8}
{"ion_formed": "CC(=O)c1cncc(C[NH3+])c1", "atom": "N", "proton_affinity_kcal_per_mol": 214.7}
{"ion_formed": "CC(=[OH+])c1cncc(CN)c1", "atom": "O", "proton_affinity_kcal_per_mol": 203.8}